Electron affinities of radicals, computed (isolated molecules, 298.15 K, from a machine-learned potential, ±2 kJ/mol):

radical: anion; electron affinity (kJ/mol)
COC(=O)c1ncccc1C[NH]: COC(=O)c1ncccc1C[NH-]; 119.9
[NH]CC1C=CC(c2ccc([N+](=O)[O-])cc2)C=C1: [NH-]CC1C=CC(c2ccc([N+](=O)[O-])cc2)C=C1; 142.9
CCCC=CC(=O)[CH]SC: CCCC=CC(=O)[CH-]SC; 179.7
O=C1[C](C2CCC2)CCC1CCl: O=C1[C-](C2CCC2)CCC1CCl; 192.5
C#C[CH]C(=O)N(C)CC(=O)OC: C#C[CH-]C(=O)N(C)CC(=O)OC; 195.4
C#CCC(=O)N(C)[CH]C(=O)OC: C#CCC(=O)N(C)[CH-]C(=O)OC; 200.7
CC(=O)NN1CC1[CH]C(=O)O: CC(=O)NN1CC1[CH-]C(=O)O; 240.6
C#CCCC(O)C([O])[SiH3]: C#CCCC(O)C([O-])[SiH3]; 243.5
[CH2]C(=O)NN1CC1CC(=O)O: [CH2-]C(=O)NN1CC1CC(=O)O; 252.6
CCc1cc([S])on1: CCc1cc([S-])on1; 268.4
C#CCCC([O])C(O)[SiH3]: C#CCCC([O-])C(O)[SiH3]; 291.6
C#Cc1cccc(C(=O)[N]CC(C)C)c1: C#Cc1cccc(C(=O)[N-]CC(C)C)c1; 296.7
CC(=O)[N]N1CC1CC(=O)O: CC(=O)[N-]N1CC1CC(=O)O; 306.4
[NH]C(=O)C1(F)CCOC1: [NH-]C(=O)C1(F)CCOC1; 316.8
[C]#CCC(=O)N(C)CC(=O)OC: [C-]#CCC(=O)N(C)CC(=O)OC; 327.4
[C]#Cc1cccc(C(=O)NCC(C)C)c1: [C-]#Cc1cccc(C(=O)NCC(C)C)c1; 329.9
[C]#CCCC(O)C(O)[SiH3]: [C-]#CCCC(O)C(O)[SiH3]; 346.7
CC(=O)NN1CC1CC([O])=O: CC(=O)NN1CC1CC(=O)[O-]; 399.1